**Calculated heats of reaction (isolated molecules, 298.15 K, ±3 kJ/mol)**

reaction	reaction enthalpy (kJ/mol)
Cc1cnc(C)nn1 + nitric acid, O[N+](=O)[O-] -> Cc1nnc(C)c([N+](=O)[O-])n1 + water, O	-102.9
Cc1cnc(C)nn1 + chlorine, ClCl -> Cc1ncc(CCl)nn1 + hydrogen chloride, Cl	-106.2
Cc1cnc(C)nn1 + chlorine, ClCl -> Cc1cnc(CCl)nn1 + hydrogen chloride, Cl	-103.2
Cc1cnc(C)nn1 + chlorine, ClCl -> Cc1nnc(C)c(Cl)n1 + hydrogen chloride, Cl	-131.5
O=CC=C=CCCl + hydrogen cyanide, C#N -> N#CC(O)C=C=CCCl	-33.3
O=CC=C=CCCl + bromine, BrBr -> O=CC=C(Br)C(Br)CCl	-153.1
O=CC=C=CCCl + methane, C -> formaldehyde, C=O + CC=C=CCCl	50.4
O=CC=C=CCCl + hydrogen bromide, Br -> O=CC(Br)C=CCCl	-97.3
O=CC=C=CCCl + 1,3-butadiene, C=CC=C -> O=CC=C1CC=CCC1CCl	-216.1
O=CC=C=CCCl + methylamine, CN -> CN=CC=C=CCCl + water, O	-24.0
O=CC=C=CCCl + hydrogen chloride, Cl -> O=CCC(Cl)=CCCl	-95.5
O=CC=C=CCCl + methanol, CO -> COC(O)C=C=CCCl	-31.7
COc1ccc(N)o1 + nitric acid, O[N+](=O)[O-] -> COc1cc([N+](=O)[O-])c(N)o1 + water, O	-149.1
COc1ccc(N)o1 + nitric acid, O[N+](=O)[O-] -> COc1oc(N)cc1[N+](=O)[O-] + water, O	-113.8
COc1ccc(N)o1 + chlorine, ClCl -> COc1oc(N)cc1Cl + hydrogen chloride, Cl	-106.1
COc1ccc(N)o1 + chlorine, ClCl -> COc1cc(Cl)c(N)o1 + hydrogen chloride, Cl	-115.3
COc1ccc(N)o1 + chlorine, ClCl -> Nc1ccc(OCCl)o1 + hydrogen chloride, Cl	-122.7